Computed conformers of CN[C@@]1([N+](=O)[O-])CC[C@](Br)(C#Cn2cccn2)C[C@H](C#N)C1 (gas phase, atoms numbered as in the SMILES, hydrogens last, ±0.004 eV)

| conformer | shape | ΔE (eV) |
| --- | --- | --- |
| 1 | C1-N2-C3-N4 -66°; N2-C3-N4-O5 150° | 0.000 |
| 2 | C1-N2-C3-N4 -67°; N2-C3-N4-O5 156° | 0.003 |
| 3 | C1-N2-C3-N4 -66°; N2-C3-N4-O5 -30° | 0.012 |
| 4 | C1-N2-C3-N4 -66°; N2-C3-N4-O5 -27° | 0.023 |